Enthalpies of homolysis (calculated, gas phase, 298.15 K, some bonds left out, ±3 kJ/mol):

N#Cc1ccc([N+](=O)[O-])cc1C=NOC=O:

| bond | radicals formed | enthalpy of homolysis (kJ/mol) |
| --- | --- | --- |
| C-C | [C]#N + O=CON=Cc1[c]ccc([N+](=O)[O-])c1 | 549 |
| C-C | N#Cc1[c]cc([N+](=O)[O-])cc1 + [CH]=NOC=O | 475 |
| N-O | [N]=Cc1cc([N+](=O)[O-])ccc1C#N + [O]C=O | 233 |
| C-O | N#Cc1ccc([N+](=O)[O-])cc1C=N[O] + [CH]=O | 302 |
| C-H | N#Cc1[c]cc([N+](=O)[O-])cc1C=NOC=O + [H] | 484 |
| C-H | N#Cc1c[c]c([N+](=O)[O-])cc1C=NOC=O + [H] | 488 |
| C-H | N#Cc1ccc([N+](=O)[O-])[c]c1C=NOC=O + [H] | 491 |
| C-H | N#Cc1ccc([N+](=O)[O-])cc1[C]=NOC=O + [H] | 442 |
| C-H | N#Cc1ccc([N+](=O)[O-])cc1C=NO[C]=O + [H] | 414 |

N#Cc1ccc2cnnc(C(F)(F)F)c2c1:

| bond | radicals formed | enthalpy of homolysis (kJ/mol) |
| --- | --- | --- |
| C-C | [C]#N + FC(F)(F)c1nncc2cc[c]cc12 | 548 |
| C-C | N#Cc1ccc2cnn[c]c2c1 + F[C](F)F | 421 |
| C-F | N#Cc1ccc2cnnc([C](F)F)c2c1 + [F] | 489 |
| C-H | N#Cc1[c]cc2cnnc(C(F)(F)F)c2c1 + [H] | 482 |
| C-H | N#Cc1c[c]c2cnnc(C(F)(F)F)c2c1 + [H] | 480 |
| C-H | N#Cc1ccc2[c]nnc(C(F)(F)F)c2c1 + [H] | 453 |
| C-H | N#Cc1[c]c2c(C(F)(F)F)nncc2cc1 + [H] | 485 |

N#Cc1cccc(B(O)O)c1N:

| bond | radicals formed | enthalpy of homolysis (kJ/mol) |
| --- | --- | --- |
| C-C | [C]#N + Nc1[c]cccc1B(O)O | 572 |
| C-B | N#Cc1ccc[c]c1N + O[B]O | 506 |
| B-O | N#Cc1cccc([B]O)c1N + [OH] | 619 |
| C-N | N#Cc1[c]c(B(O)O)ccc1 + [NH2] | 466 |
| C-H | N#Cc1[c]ccc(B(O)O)c1N + [H] | 476 |
| C-H | N#Cc1c[c]cc(B(O)O)c1N + [H] | 479 |
| C-H | N#Cc1cc[c]c(B(O)O)c1N + [H] | 458 |
| O-H | N#Cc1cccc(B([O])O)c1N + [H] | 483 |
| N-H | N#Cc1cccc(B(O)O)c1[NH] + [H] | 374 |

N#Cc1cccc(N(CCOC(F)(F)F)Cc2cnncn2)n1:

| bond | radicals formed | enthalpy of homolysis (kJ/mol) |
| --- | --- | --- |
| C-C | [C]#N + FC(F)(F)OCCN(Cc1cnncn1)c1ccc[c]n1 | 530 |
| C-N | N#Cc1ccc[c]n1 + FC(F)(F)OCC[N]Cc1cnncn1 | 418 |
| C-N | N#Cc1cccc([N]Cc2cnncn2)n1 + [CH2]COC(F)(F)F | 330 |
| C-C | [CH2]N(Cc1cnncn1)c1cccc(C#N)n1 + [CH2]OC(F)(F)F | 348 |
| C-O | [CH2]CN(Cc1cnncn1)c1cccc(C#N)n1 + [O]C(F)(F)F | 417 |
| C-O | N#Cc1cccc(N(CC[O])Cc2cnncn2)n1 + F[C](F)F | 438 |
| C-F | N#Cc1cccc(N(CCO[C](F)F)Cc2cnncn2)n1 + [F] | 536 |
| C-N | N#Cc1cccc([N]CCOC(F)(F)F)n1 + [CH2]c1cnncn1 | 282 |
| C-C | [CH2]N(CCOC(F)(F)F)c1cccc(C#N)n1 + [c]1cnncn1 | 375 |
| C-H | N#Cc1[c]ccc(N(CCOC(F)(F)F)Cc2cnncn2)n1 + [H] | 487 |
| C-H | N#Cc1c[c]cc(N(CCOC(F)(F)F)Cc2cnncn2)n1 + [H] | 473 |
| C-H | N#Cc1cc[c]c(N(CCOC(F)(F)F)Cc2cnncn2)n1 + [H] | 472 |
| C-H | N#Cc1cccc(N([CH]COC(F)(F)F)Cc2cnncn2)n1 + [H] | 390 |
| C-H | N#Cc1cccc(N(C[CH]OC(F)(F)F)Cc2cnncn2)n1 + [H] | 429 |
| C-H | N#Cc1cccc(N([CH]c2cnncn2)CCOC(F)(F)F)n1 + [H] | 353 |
| C-H | N#Cc1cccc(N(CCOC(F)(F)F)Cc2[c]nncn2)n1 + [H] | 456 |
| C-H | N#Cc1cccc(N(CCOC(F)(F)F)Cc2cnn[c]n2)n1 + [H] | 461 |